Isomers, computed (isolated molecules, 298.15 K)

C9H10N2O2S (±0.2 kcal/mol)

isomer: ΔH relative to the lowest isomer listed (kcal/mol)
- C[S@](=O)[C@@H]1C(=O)N[C@H]1c1ccncc1: 0.0
- C[S@](=O)[C@H]1C(=O)N[C@@H]1c1ccncc1: 0.1
- C[S@](=O)[C@@H]1C(=O)N[C@@H]1c1ccncc1: 1.4
- C[S@](=O)[C@H]1C(=O)N[C@H]1c1ccncc1: 2.4

C11H12ClNO2 (±0.2 kcal/mol)

- N#CC[C@H](O)[C@@H](O)Cc1ccc(Cl)cc1: 0.0
- N#CC[C@H](O)[C@H](O)Cc1ccc(Cl)cc1: 0.4

C8H7NO5 (±0.6 kcal/mol)

- O=C(Cc1ccco1)C(=O)C[N+](=O)[O-]: 0.0
- O=[N+]([O-])c1ccc([C@H]2OCOO2)cc1: 43.6

C6H12N2 (±0.18 kcal/mol)

- C1C[C@@H]2CCN[C@@H]2N1: 0.0
- C1C[C@@H]2CCN[C@H]2N1: 13.4